## Bonds broken and formed, computed (gas phase, 298.15 K, bond dissociation enthalpies in kJ/mol, from a machine-learned potential, ±1.8 kJ/mol)

CCCCS(C)=O + O -> CS(=O)CCCO + C; broken C-C in CCCCS(C)=O 374.9, O-H in O 496.4; formed C-O in CS(=O)CCCO 409.9, C-H in C 438.0; ΔH 871.3 - 847.9 = 23.4 kJ/mol

CCCCl + [H][H] -> CCC + Cl; broken C-Cl in CCCCl 356.2, H-H in [H][H] 435.4; formed C-H in CCC 424.1, Cl-H in Cl 431.1; ΔH 791.6 - 855.2 = -63.6 kJ/mol